Conformers (calculated, isolated molecules, atoms numbered as in the SMILES, hydrogens last, machine-learned potential, ±0.4 kJ/mol):

C=C[C@@H]1CN[C@@H](CC(=O)C2CCC2)[C@@H]1C

conformer: shape | relative energy (kJ/mol)
- 1: C1-C2-C3-C4 -126°; N5-C6-C7-C8 -62°; C6-C7-C8-O9 -14°; C7-C8-C10-C11 -78° | 0.0
- 2: C1-C2-C3-C4 -131°; N5-C6-C7-C8 -58°; C6-C7-C8-O9 109°; C7-C8-C10-C11 -162° | 6.5
- 3: C1-C2-C3-C4 -121°; N5-C6-C7-C8 -170°; C6-C7-C8-O9 10°; C7-C8-C10-C11 83° | 7.7
- 4: C1-C2-C3-C4 -2°; N5-C6-C7-C8 66°; C6-C7-C8-O9 -16°; C7-C8-C10-C11 176°; hydrogen bond N5-H···O9 2.23 Å | 8.0

C=C[C@@H]1CN[C@H](CC(=O)C2CCC2)[C@H]1C

- 1: C1-C2-C3-C4 -125°; N5-C6-C7-C8 -66°; C6-C7-C8-O9 26°; C7-C8-C10-C11 78°; hydrogen bond N5-H···O9 2.19 Å | 0.0
- 2: C1-C2-C3-C4 -125°; N5-C6-C7-C8 70°; C6-C7-C8-O9 54°; C7-C8-C10-C11 70° | 3.6
- 3: C1-C2-C3-C4 -125°; N5-C6-C7-C8 -175°; C6-C7-C8-O9 102°; C7-C8-C10-C11 172° | 4.6
- 4: C1-C2-C3-C4 -126°; N5-C6-C7-C8 178°; C6-C7-C8-O9 -16°; C7-C8-C10-C11 175° | 6.7
- 5: C1-C2-C3-C4 -125°; N5-C6-C7-C8 72°; C6-C7-C8-O9 101°; C7-C8-C10-C11 -148° | 7.9

C=C[C@@H]1CN[C@@H](Cl)C[C@@H]1S(N)(=O)=O

- 1: C1-C2-C3-C4 -109°; C8-C9-S10-N11 -171°; C9-S10-N11-H25 108°; C2 on C3 axial; Cl7 on C6 axial; S10 on C9 equatorial | 0.0
- 2: C1-C2-C3-C4 15°; C8-C9-S10-N11 -48°; C9-S10-N11-H25 121°; C2 on C3 axial; Cl7 on C6 axial; S10 on C9 equatorial | 5.0
- 3: C1-C2-C3-C4 6°; C8-C9-S10-N11 -176°; C9-S10-N11-H25 121°; C2 on C3 axial; Cl7 on C6 axial; S10 on C9 equatorial | 6.5
- 4: C1-C2-C3-C4 129°; C8-C9-S10-N11 75°; C9-S10-N11-H25 -133°; C2 on C3 axial; Cl7 on C6 axial; S10 on C9 equatorial | 12.5
- 5: C1-C2-C3-C4 -119°; C8-C9-S10-N11 55°; C9-S10-N11-H25 -116°; C2 on C3 equatorial; Cl7 on C6 equatorial; S10 on C9 axial | 25.0

C=C[C@@H]1CN[C@@H](Cl)C[C@H]1S(N)(=O)=O

- 1: C1-C2-C3-C4 -114°; C8-C9-S10-N11 -163°; C9-S10-N11-H25 133°; C2 on C3 equatorial; Cl7 on C6 equatorial; S10 on C9 equatorial | 0.0
- 2: C1-C2-C3-C4 -104°; C8-C9-S10-N11 78°; C9-S10-N11-H25 106°; C2 on C3 equatorial; Cl7 on C6 equatorial; S10 on C9 equatorial | 0.9
- 3: C1-C2-C3-C4 8°; C8-C9-S10-N11 -52°; C9-S10-N11-H25 111°; C2 on C3 equatorial; Cl7 on C6 equatorial; S10 on C9 equatorial | 6.6
- 4: C1-C2-C3-C4 4°; C8-C9-S10-N11 68°; C9-S10-N11-H25 121°; C2 on C3 equatorial; Cl7 on C6 equatorial; S10 on C9 equatorial | 7.5
- 5: C1-C2-C3-C4 14°; C8-C9-S10-N11 -157°; C9-S10-N11-H25 120°; C2 on C3 equatorial; Cl7 on C6 equatorial; S10 on C9 equatorial | 9.5

C=C[C@@H]1CN[C@H](Cl)C[C@@H]1S(N)(=O)=O

- 1: C1-C2-C3-C4 -124°; C8-C9-S10-N11 -54°; C9-S10-N11-H25 -98°; C2 on C3 axial; Cl7 on C6 equatorial; S10 on C9 equatorial | 0.0
- 2: C1-C2-C3-C4 -123°; C8-C9-S10-N11 69°; C9-S10-N11-H25 -122°; C2 on C3 axial; Cl7 on C6 equatorial; S10 on C9 equatorial | 5.9
- 3: C1-C2-C3-C4 -111°; C8-C9-S10-N11 -170°; C9-S10-N11-H25 -129°; C2 on C3 axial; Cl7 on C6 equatorial; S10 on C9 equatorial | 6.4
- 4: C1-C2-C3-C4 -106°; C8-C9-S10-N11 -171°; C9-S10-N11-H25 107°; C2 on C3 axial; Cl7 on C6 equatorial; S10 on C9 equatorial | 9.5
- 5: C1-C2-C3-C4 27°; C8-C9-S10-N11 -48°; C9-S10-N11-H25 74°; C2 on C3 axial; Cl7 on C6 equatorial; S10 on C9 equatorial | 9.7

C=C[C@@H]1CN[C@@](N)(Br)[C@@H]2CCCC[C@@H]12

- 1: C1-C2-C3-C4 -115°; N5-C6-N7-H22 56°; C2 on C3 equatorial; N7 on C6 axial; Br8 on C6 equatorial; C10 on C9 equatorial; C13 on C14 equatorial; C6 on C9 equatorial; C3 on C14 equatorial | 0.0
- 2: C1-C2-C3-C4 98°; N5-C6-N7-H22 175°; C2 on C3 equatorial; N7 on C6 axial; Br8 on C6 equatorial; C10 on C9 equatorial; C13 on C14 equatorial; C6 on C9 equatorial; C3 on C14 equatorial | 0.9
- 3: C1-C2-C3-C4 17°; N5-C6-N7-H22 175°; C2 on C3 equatorial; N7 on C6 axial; Br8 on C6 equatorial; C10 on C9 equatorial; C13 on C14 equatorial; C6 on C9 equatorial; C3 on C14 equatorial | 1.0
- 4: C1-C2-C3-C4 11°; N5-C6-N7-H22 55°; C2 on C3 equatorial; N7 on C6 axial; Br8 on C6 equatorial; C10 on C9 equatorial; C13 on C14 equatorial; C6 on C9 equatorial; C3 on C14 equatorial | 6.2
- 5: C1-C2-C3-C4 123°; N5-C6-N7-H22 -63° | 15.8